Proton affinities of NC(=O)c1ccc(Cl)s1 (calculated, isolated molecules, 298.15 K, ±2 kJ/mol)

| ion formed | atom | proton affinity (kJ/mol) |
| --- | --- | --- |
| NC(=[OH+])c1ccc(Cl)s1 | O | 875.3 |